**Reaction energies, computed (gas phase, 298.15 K, from a machine-learned potential, ±3 kJ/mol)**

| reaction | type | reaction enthalpy (kJ/mol) |
| --- | --- | --- |
| NCN1CCC(Cl)CC1 + chlorine (ClCl) = NCN1CCC(Cl)(Cl)CC1 + hydrogen chloride (Cl) | chlorination of a saturated carbon | -121 |
| NCN1CCC(Cl)CC1 + chlorine (ClCl) = NC(Cl)N1CCC(Cl)CC1 + hydrogen chloride (Cl) | chlorination of a saturated carbon | -155 |
| NCN1CCC(Cl)CC1 + water (O) = NCN1CCC(O)CC1 + hydrogen chloride (Cl) | exchange of chlorine for hydroxyl | 24 |
| NCN1CCC(Cl)CC1 = NCN1CC=CCC1 + hydrogen chloride (Cl) | loss of hydrogen chloride | 71 |
| NCN1CCC(N)CC1 + chlorine (ClCl) = NC1CCN(C(N)Cl)CC1 + hydrogen chloride (Cl) | chlorination of a saturated carbon | -157 |
| NCN1CCC(N)CC1 + chlorine (ClCl) = NCN1CCC(N)(Cl)CC1 + hydrogen chloride (Cl) | chlorination of a saturated carbon | -157 |
| NCN1CCC(O)CC1 + chlorine (ClCl) = NCN1CCC(O)(Cl)CC1 + hydrogen chloride (Cl) | chlorination of a saturated carbon | -150 |
| NCN1CCC(O)CC1 = NCN1CCC(=O)CC1 + hydrogen ([H][H]) | loss of hydrogen from the alcohol | 64 |
| NCN1CCC(O)CC1 + chlorine (ClCl) = NCN1CCC(O)C(Cl)C1 + hydrogen chloride (Cl) | chlorination of a saturated carbon | -137 |
| NCN1CCC(O)CC1 = NCN1CC=CCC1 + water (O) | loss of water | 47 |
| NCN1CCC(S)CC1 + chlorine (ClCl) = NCN1CCC(S)CC1Cl + hydrogen chloride (Cl) | chlorination of a saturated carbon | -152 |
| NCN1CCC(S)CC1 + chlorine (ClCl) = NCN1CCC(S)C(Cl)C1 + hydrogen chloride (Cl) | chlorination of a saturated carbon | -124 |
| NCN1CCC([N+](=O)[O-])CC1 + chlorine (ClCl) = NCN1CCC([N+](=O)[O-])C(Cl)C1 + hydrogen chloride (Cl) | chlorination of a saturated carbon | -123 |
| NCN1CCC([N+](=O)[O-])CC1 + 3 hydrogen ([H][H]) = NCN1CCC(N)CC1 + 2 water (O) | reduction of the nitro group with hydrogen | -431 |
| NCN1CCC([N+](=O)[O-])CC1 + chlorine (ClCl) = NCN1CCC(Cl)([N+](=O)[O-])CC1 + hydrogen chloride (Cl) | chlorination of a saturated carbon | -114 |
| NCN1CCC(c2ccccc2)CC1 + chlorine (ClCl) = NCN1CCC(c2ccccc2)CC1Cl + hydrogen chloride (Cl) | chlorination of a saturated carbon | -153 |
| NCN1CCC(c2ccccc2)CC1 + chlorine (ClCl) = NCN1CCC(c2ccccc2)C(Cl)C1 + hydrogen chloride (Cl) | chlorination of a saturated carbon | -130 |
| NCN1CCC(c2ccccc2)CC1 + chlorine (ClCl) = NCN1CCC(c2ccccc2Cl)CC1 + hydrogen chloride (Cl) | chlorination of the aromatic ring | -117 |
| NCN1CCC(c2ccccc2)CC1 + nitric acid (O[N+](=O)[O-]) = NCN1CCC(c2ccc([N+](=O)[O-])cc2)CC1 + water (O) | nitration of the aromatic ring with nitric acid | -130 |
| NCN1CCCCC1 + chlorine (ClCl) = NC(Cl)N1CCCCC1 + hydrogen chloride (Cl) | chlorination of a saturated carbon | -158 |
| NCN1CCCCC1 + chlorine (ClCl) = NCN1CCCCC1Cl + hydrogen chloride (Cl) | chlorination of a saturated carbon | -154 |
| NN1CCC(Br)CC1 = NN1CC=CCC1 + hydrogen bromide (Br) | loss of hydrogen bromide | 78 |
| NN1CCC(Br)CC1 + ammonia (N) = NC1CCN(N)CC1 + hydrogen bromide (Br) | exchange of bromine for amino | 22 |
| NN1CCC(Br)CC1 + hydrogen chloride (Cl) = NN1CCC(Cl)CC1 + hydrogen bromide (Br) | exchange of bromine for chlorine | 8 |
| NN1CCC(Br)CC1 + chlorine (ClCl) = NN1CCC(Br)C(Cl)C1 + hydrogen chloride (Cl) | chlorination of a saturated carbon | -122 |
| NN1CCC(C(=O)O)CC1 + chlorine (ClCl) = NN1CCC(C(=O)O)CC1Cl + hydrogen chloride (Cl) | chlorination of a saturated carbon | -129 |
| NN1CCC(C(=O)O)CC1 + methanol (CO) = COC(=O)C1CCN(N)CC1 + water (O) | esterification with methanol | -19 |
| NN1CCC(C(=O)O)CC1 + methylamine (CN) = CNC(=O)C1CCN(N)CC1 + water (O) | condensation of the acid with methylamine | -26 |
| NN1CCC(C(=O)O)CC1 = NN1CCCCC1 + carbon dioxide (O=C=O) | loss of carbon dioxide | -23 |
| NN1CCC(C2CC2)CC1 + chlorine (ClCl) = NN1CCC(Cl)(C2CC2)CC1 + hydrogen chloride (Cl) | chlorination of a saturated carbon | -137 |
| NN1CCC(C2CC2)CC1 + chlorine (ClCl) = NN1CCC(C2CC2Cl)CC1 + hydrogen chloride (Cl) | chlorination of a saturated carbon | -119 |
| NN1CCC(C2CC2)CC1 + hydrogen ([H][H]) = CC(C)C1CCN(N)CC1 | opening of the three-membered ring with hydrogen | -150 |
| NN1CCC(C2CC2)CC1 + hydrogen ([H][H]) = CCCC1CCN(N)CC1 | opening of the three-membered ring with hydrogen | -146 |
| NN1CCC(C=O)CC1 + hydrogen cyanide (C#N) = N#CC(O)C1CCN(N)CC1 | addition of hydrogen cyanide to the carbonyl group | -59 |
| NN1CCC(C=O)CC1 + hydroxylamine (NO) = NN1CCC(C=NO)CC1 + water (O) | oxime formation | -55 |
| NN1CCC(C=O)CC1 + chlorine (ClCl) = NN1CCC(Cl)(C=O)CC1 + hydrogen chloride (Cl) | chlorination of a saturated carbon | -129 |
| NN1CCC(C=O)CC1 + methanol (CO) = COC(O)C1CCN(N)CC1 | addition of methanol to the carbonyl group | -49 |
| NN1CCC(F)CC1 + chlorine (ClCl) = NN1CCC(F)(Cl)CC1 + hydrogen chloride (Cl) | chlorination of a saturated carbon | -137 |
| NN1CCC(F)CC1 + chlorine (ClCl) = NN1CCC(F)CC1Cl + hydrogen chloride (Cl) | chlorination of a saturated carbon | -148 |